# Calculated enthalpies of isomers (gas phase, 298.15 K)

## C4H7BrFNO (±1.5 kJ/mol)

isomer	ΔH relative to the lowest isomer listed (kJ/mol)
NC(=O)CC[C@H](F)Br	0.0
NC(=O)[C@H](Br)CCF	10.7
CN(CF)C(=O)CBr	56.9
O=CN(CBr)CCF	64.4
CN(CBr)C(=O)CF	71.7

## C13H17N7O2 (±4 kJ/mol)

isomer	ΔH relative to the lowest isomer listed (kJ/mol)
C=Cn1nncc1/N=C/n1cnc(C(=O)OCC(C)(C)C)n1	0.0
CN(c1nccnn1)[C@H](CO)[C@@](C)(CC=O)c1cnncn1	74.9